# Reaction enthalpies from bond strengths, calculated (gas phase, 298.15 K, bond dissociation enthalpies in kJ/mol, ±2 kJ/mol)

COCCCN=[N+]=[N-] + BrBr -> COCCBr + [N-]=[N+]=NCBr; broken C-C in COCCCN=[N+]=[N-] 349.3, Br-Br in BrBr 192.5; formed C-Br in COCCBr 297.8, C-Br in [N-]=[N+]=NCBr 256.2; ΔH 541.8 - 554.0 = -12.2 kJ/mol

C=Cc1cc(F)[nH]n1 + OO -> O + C=C(O)c1cc(F)[nH]n1; broken H-C in C=Cc1cc(F)[nH]n1 451.2, O-O in OO 209.5; formed H-O in O 496.4, C-O in C=C(O)c1cc(F)[nH]n1 457.9; ΔH 660.7 - 954.3 = -293.6 kJ/mol